Conformers of COB(O)c1cc(N)cc(C(=O)OC)c1 (computed, isolated molecules, atoms numbered as in the SMILES, hydrogens last, ±0.004 eV)

conformer,shape,ΔE (eV)
1,C1-O2-B3-O4 0°; O2-B3-O4-H19 0°; O2-B3-C5-C6 179°; C6-C7-N8-H21 -157°; C9-C10-C11-O12 -2°,0.000
2,C1-O2-B3-O4 0°; O2-B3-O4-H19 0°; O2-B3-C5-C6 0°; C6-C7-N8-H21 -157°; C9-C10-C11-O12 -1°,0.002
3,C1-O2-B3-O4 0°; O2-B3-O4-H19 0°; O2-B3-C5-C6 0°; C6-C7-N8-H21 -27°; C9-C10-C11-O12 179°,0.020
4,C1-O2-B3-O4 173°; O2-B3-O4-H19 174°; O2-B3-C5-C6 136°; C6-C7-N8-H21 -158°; C9-C10-C11-O12 -1°,0.116
5,C1-O2-B3-O4 174°; O2-B3-O4-H19 175°; O2-B3-C5-C6 135°; C6-C7-N8-H21 26°; C9-C10-C11-O12 -179°,0.129